**Calculated conformers (gas phase, atoms numbered as in the SMILES, hydrogens last, machine-learned potential, ±0.1 kcal/mol)**

O=Cc1nccc2c(OC(F)(F)F)cccc12:

| conformer | shape | relative energy (kcal/mol) |
| --- | --- | --- |
| 1 | O1-C2-C3-N4 178°; C7-C8-O9-C10 103°; C8-O9-C10-F11 -56° | 0.00 |
| 2 | O1-C2-C3-N4 -179°; C7-C8-O9-C10 180°; C8-O9-C10-F11 61° | 0.25 |
| 3 | O1-C2-C3-N4 -180°; C7-C8-O9-C10 137°; C8-O9-C10-F11 75° | 0.54 |
| 4 | O1-C2-C3-N4 -18°; C7-C8-O9-C10 -179°; C8-O9-C10-F11 -61° | 6.55 |

O=Cc1nccc2c1ccc1cnc(NO)nc12:

| conformer | shape | relative energy (kcal/mol) |
| --- | --- | --- |
| 1 | O1-C2-C3-N4 179°; N13-C14-N15-O16 165°; C14-N15-O16-H26 9°; hydrogen bond O16-H···N17 1.96 Å | 0.00 |
| 2 | O1-C2-C3-N4 -180°; N13-C14-N15-O16 -35°; C14-N15-O16-H26 62° | 1.30 |
| 3 | O1-C2-C3-N4 1°; N13-C14-N15-O16 165°; C14-N15-O16-H26 9°; hydrogen bond O16-H···N17 1.96 Å | 6.36 |
| 4 | O1-C2-C3-N4 -1°; N13-C14-N15-O16 -21°; C14-N15-O16-H26 20°; hydrogen bond O16-H···N13 1.98 Å | 7.32 |

O=Cc1ncccc1CNO:

| conformer | shape | relative energy (kcal/mol) |
| --- | --- | --- |
| 1 | O1-C2-C3-N4 169°; C7-C8-C9-N10 -103°; C8-C9-N10-O11 51°; C9-N10-O11-H19 126°; hydrogen bond N10-H···O1 2.24 Å | 0.00 |
| 2 | O1-C2-C3-N4 -171°; C7-C8-C9-N10 -11°; C8-C9-N10-O11 -81°; C9-N10-O11-H19 129° | 1.29 |
| 3 | O1-C2-C3-N4 -167°; C7-C8-C9-N10 99°; C8-C9-N10-O11 180°; C9-N10-O11-H19 127°; hydrogen bond N10-H···O1 2.25 Å | 1.31 |
| 4 | O1-C2-C3-N4 179°; C7-C8-C9-N10 -2°; C8-C9-N10-O11 62°; C9-N10-O11-H19 121° | 1.87 |
| 5 | O1-C2-C3-N4 176°; C7-C8-C9-N10 7°; C8-C9-N10-O11 176°; C9-N10-O11-H19 124° | 2.65 |

O=Cc1nccnc1[C@@H](O)c1cccc2nncnc12:

| conformer | shape | relative energy (kcal/mol) |
| --- | --- | --- |
| 1 | O1-C2-C3-N4 166°; N7-C8-C9-O10 -106°; C8-C9-O10-H25 -78°; C8-C9-C11-C12 -114°; hydrogen bond O10-H···O1 1.99 Å | 0.00 |
| 2 | O1-C2-C3-N4 168°; N7-C8-C9-O10 -4°; C8-C9-O10-H25 10°; C8-C9-C11-C12 133°; hydrogen bond O10-H···N7 1.95 Å | 1.75 |
| 3 | O1-C2-C3-N4 178°; N7-C8-C9-O10 -29°; C8-C9-O10-H25 57°; C8-C9-C11-C12 105°; hydrogen bond O10-H···N19 2.16 Å | 2.10 |
| 4 | O1-C2-C3-N4 -176°; N7-C8-C9-O10 -18°; C8-C9-O10-H25 26°; C8-C9-C11-C12 -36°; hydrogen bond O10-H···N7 2.04 Å | 2.42 |

O=Cc1ncnc(CS)c1O:

| conformer | shape | relative energy (kcal/mol) |
| --- | --- | --- |
| 1 | O1-C2-C3-N4 179°; N6-C7-C8-S9 90°; C7-C8-S9-H16 -63°; C7-C10-O11-H17 -180°; hydrogen bond O11-H···O1 1.80 Å | 0.00 |
| 2 | O1-C2-C3-N4 -180°; N6-C7-C8-S9 102°; C7-C8-S9-H16 71°; C7-C10-O11-H17 -180°; hydrogen bond O11-H···O1 1.80 Å | 0.02 |

O=Cc1ncnnc1C#C[C@@H]1CSc2nccnc2C1:

| conformer | shape | relative energy (kcal/mol) |
| --- | --- | --- |
| 1 | O1-C2-C3-N4 180° | 0.00 |
| 2 | O1-C2-C3-N4 179° | 0.07 |
| 3 | O1-C2-C3-N4 178° | 0.17 |
| 4 | O1-C2-C3-N4 1° | 2.67 |